**Proton affinities, calculated (gas phase, 298.15 K, from a machine-learned potential, ±2 kJ/mol)**

C#CCC(=O)OC(C)Cc1ccncc1

ion formed: atom; proton affinity (kJ/mol)
C#CCC(=O)OC(C)Cc1cc[nH+]cc1: N; 969
C#CCC(=[OH+])OC(C)Cc1ccncc1: O; 859
C#CCC(=O)[OH+]C(C)Cc1ccncc1: O; 784

C#CCC(C)OC(=O)CC=O

C#CCC(C)OC(=[OH+])CC=O: O; 870

C#CCC(C)OC(=O)COC(C)=O

C#CCC(C)OC(=[OH+])COC(C)=O: O; 868
C#CCC(C)OC(=O)COC(C)=[OH+]: O; 846

C#CCC(C)OC(=O)CS(C)=O

C#CCC(C)OC(=O)CS(C)=[OH+]: O; 905

C#CCC(C)OC(=O)CSC

C#CCC(C)OC(=[OH+])CSC: O; 870
C#CCC(C)OC(=O)C[SH+]C: S; 854
C#CCC(C)[OH+]C(=O)CSC: O; 798

C#CCCC(=O)OC(C)CC(=C)C

C#CCCC(=[OH+])OC(C)CC(=C)C: O; 873
C#CCCC(=O)[OH+]C(C)CC(=C)C: O; 808

C#CCCC(C)OC(C)=O

C#CCCC(C)OC(C)=[OH+]: O; 852
C#CCCC(C)[OH+]C(C)=O: O; 797

C=C(C)CC(=O)OC(C)C

C=C(C)CC(=[OH+])OC(C)C: O; 871
C=C(C)CC(=O)[OH+]C(C)C: O; 796

C=C(C)CC(=O)OC(C)CC1CCC1

C=C(C)CC(=[OH+])OC(C)CC1CCC1: O; 878
C=C(C)CC(=O)[OH+]C(C)CC1CCC1: O; 803

C=C(C)CC(=O)OC(C)Cc1ccc(Cl)cc1

C=C(C)CC(=[OH+])OC(C)Cc1ccc(Cl)cc1: O; 861
C=C(C)CC(=O)[OH+]C(C)Cc1ccc(Cl)cc1: O; 810

C=C(C)CC(C)OC(=O)CC(F)F

C=C(C)CC(C)OC(=[OH+])CC(F)F: O; 847
C=C(C)CC(C)[OH+]C(=O)CC(F)F: O; 779

C=CCC(=O)OC(C)C

C=CCC(=[OH+])OC(C)C: O; 863
C=CCC(=O)[OH+]C(C)C: O; 771